**Tautomers (computed, gas phase, 298.15 K, ±0.5 kcal/mol)**

tautomer A: tautomer B | ΔH (A to B) (kcal/mol) | ΔG (A to B) (kcal/mol)
CC(=O)CC(=O)C(=O)CS: C=C(O)CC(=O)C(O)=CS | 9.5 | 11.0
CC(=O)CC(=O)C(=O)CS: CC(O)=CC(O)C(=O)C=S | 23.1 | 24.2
CC(=O)CC(=O)C(=O)CS: C=C(O)C=C(O)C(O)C=S | 24.7 | 26.2
CC(=O)CC(=O)C(=O)CS: CC(O)=CC(=O)C(=O)CS | -3.9 | -2.9
CC(=O)CC(=O)C(=O)C[N+](=O)[O-]: CC(O)=CC(=O)C(O)=C=[N+]([O-])O | 35.2 | 36.3
CC(=O)CC(=O)C(=O)C[N+](=O)[O-]: C=C(O)C=C(O)C(O)=C=[N+]([O-])O | 57.5 | 58.0
CC(=O)CC(=O)C(=O)C[N+](=O)[O-]: CC(=O)CC(=O)C(O)=C=[N+]([O-])O | 38.3 | 39.7
CC(=O)CC(=O)C(=O)C[N+](=O)[O-]: C=C(O)C=C(O)C(O)=C[N+](=O)[O-] | 9.6 | 12.1
CC(=O)CCC(=O)C(=O)CC(F)(F)F: CC(=O)CC=C(O)C(=O)CC(F)(F)F | 4.3 | 4.0
CC(=O)CCC(=O)C(=O)CC(F)(F)F: CC(=O)CC=C(O)C(O)=CC(F)(F)F | 13.4 | 14.2
CC(=O)CCC(=O)C(=O)CC(F)(F)F: C=C(O)C=CC(O)C(=O)CC(F)(F)F | 21.8 | 22.5
CC(=O)CCC(=O)C(=O)CC(F)(F)F: CC(O)=CCC(=O)C(=O)CC(F)(F)F | 10.5 | 11.4